## Reaction thermochemistry, calculated (gas phase, 298.15 K, machine-learned potential, ±0.7 kcal/mol)

reaction: type | heat of reaction (kcal/mol)
- CN(C)CC(=O)OC(=O)CN + water, O -> CN(C)CC(=O)O + glycine, NCC(=O)O: hydrolysis of the C(=O)-O bond | -9.0
- CN(C)CC(=O)OC(=O)CN + chlorine, ClCl -> CN(CCl)CC(=O)OC(=O)CN + hydrogen chloride, Cl: chlorination of a saturated carbon | -31.5
- CN(C)CC(=O)OC(=O)CN + methane, C -> CC(=O)OC(=O)CN + trimethylamine, CN(C)C: exchange of groups with methane | 4.4
- CN(C)CC(=O)OC(=O)CN + chlorine, ClCl -> CN(C)C(Cl)C(=O)OC(=O)CN + hydrogen chloride, Cl: chlorination of a saturated carbon | -28.6